Car of single atoms of Al and O, Al12O13, calculated:

Start (Å):
O (-6.92, -0.05, 0.00); O (-2.81, -0.08, 0.00); Al (-0.84, 0.03, -0.09); O (1.29, 0.04, 0.04); Al (3.25, 0.04, -0.11); O (5.21, 0.10, -0.03); Al (6.93, 0.39, 0.00); O (6.87, 2.38, -0.04); Al (5.24, 2.78, -0.05); O (3.30, 2.97, -0.08); Al (2.38, 4.84, 0.08); O (0.73, 5.51, -0.02); Al (-1.24, 5.49, -0.02); O (-2.94, 5.18, 0.05); Al (-3.82, 3.34, -0.02); O (-5.59, 2.91, -0.11); Al (-6.94, 1.89, -0.03); O (-2.23, -2.06, 0.01); Al (-6.05, -2.09, 0.01); O (-5.12, -3.73, 0.05); Al (-3.21, -3.76, 0.03); O (6.11, -2.14, 0.02); Al (2.29, -2.12, -0.04); O (3.21, -3.70, -0.01); Al (5.21, -3.80, 0.04)

Relaxed: Al12O13
Energy released: 3235 kJ/mol, ±2%

Relaxed positions (Å):
O -5.22 -0.41 0.36
O -2.37 0.48 -0.33
Al -1.00 -0.42 0.41
O 0.13 0.65 1.08
Al 1.69 0.74 0.39
O 3.25 0.97 1.27
Al 4.61 0.12 0.53
O 5.16 1.52 -0.26
Al 3.77 2.45 0.20
O 2.06 2.23 -0.54
Al 2.00 3.99 -0.39
O 0.65 4.87 -0.82
Al -0.99 4.73 -1.24
O -1.77 3.25 -1.04
Al -2.94 2.13 -0.62
O -4.56 2.20 -0.31
Al -6.00 1.18 -0.01
O -0.19 -1.86 -0.30
Al -3.60 -0.61 0.41
O -2.27 -1.57 1.03
Al -1.45 -3.17 0.39
O 4.93 -1.52 0.52
Al 1.55 -1.66 -0.50
O 2.64 -2.95 -0.53
Al 4.25 -2.99 -0.01

* * *

Fish of single atoms of Li, Li14:

Start (Å):
Li (2.89, 0.71, 0.03); Li (1.52, 1.35, -0.04); Li (0.20, 1.81, 0.03); Li (-1.00, 1.24, 0.08); Li (-2.00, 0.21, 0.04); Li (-3.16, -0.63, -0.02); Li (-4.12, -1.41, -0.06); Li (-4.23, 0.00, 0.03); Li (-4.06, 1.49, -0.04); Li (-3.12, 0.69, -0.11); Li (-0.91, -1.30, -0.03); Li (0.30, -1.97, -0.03); Li (1.53, -1.41, -0.03); Li (2.77, -0.57, -0.05)

Relaxed: Li14
Energy released: 4876 kJ/mol, ±2%

Heated to 2200 K, 1.5 ps at each temperature: Li9, Li2 and 3 Li

* * *

Spiral of single atoms of O and P, P10O18:

Start (Å):
O -0.48 1.10 -0.04
O -1.79 0.10 0.10
O -1.45 -1.89 -0.02
O 1.98 -2.52 0.01
O 3.34 -1.08 0.03
O 3.65 0.81 -0.08
O 3.08 2.55 -0.02
O 1.80 3.88 0.00
O 0.10 4.54 -0.02
O -1.93 4.31 0.12
P -3.46 3.56 -0.01
O -4.72 2.18 0.06
O -5.32 0.41 0.03
P -5.48 -1.54 -0.11
O -4.91 -3.31 -0.02
P -3.72 -4.74 -0.00
P -2.09 -5.76 -0.05
P -0.37 -6.24 0.04
P 1.59 -6.25 -0.03
P 3.37 -5.80 -0.01
O 4.98 -4.64 -0.02
O 6.15 -3.30 0.02
P 7.05 -1.55 0.06
P 7.23 0.33 -0.04
O 7.11 2.19 -0.00
P 6.39 4.00 0.05
O 5.41 5.53 -0.05
O 4.12 6.95 0.01

Relaxed: P6O3, P3O3, O3, PO2, 3 O2 (oxygen) and O
Energy released: 1028 kcal/mol, ±2%

Heated to 2200 K, 1.5 ps at each temperature: P4O5, P6O3, O3, 3 O2 and O

* * *

Spring of single atoms of B and N, B17N7:

Start (Å):
N (1.91, 1.49, 0.39); N (0.70, 2.41, 0.69); B (-0.92, 2.43, 0.91); B (-2.14, 1.31, 1.41); N (-2.31, -0.19, 1.65); B (-1.89, -1.75, 2.08); N (-0.54, -2.44, 2.39); B (1.11, -2.22, 2.65); B (2.22, -1.02, 3.18); N (2.37, 0.35, 3.36); B (1.63, 1.81, 3.64); B (0.21, 2.45, 3.95); B (-1.29, 2.06, 4.29); B (-2.27, 0.98, 4.60); N (-2.44, -0.65, 4.94); B (-1.48, -1.95, 5.37); B (-0.09, -2.54, 5.57); B (1.48, -2.01, 6.07); B (2.33, -0.71, 6.16); N (2.34, 0.85, 6.62); B (1.42, 2.16, 6.91); B (-0.20, 2.41, 7.30); B (-1.73, 1.89, 7.80); B (-2.53, 0.46, 8.03)

Relaxed: B17N7
Energy released: 831 kcal/mol, ±2%

Relaxed positions (Å):
N -1.02 4.88 2.07
N -0.93 3.78 2.23
B -0.81 2.35 2.52
B -1.35 1.15 1.59
N -1.63 -0.06 1.17
B -1.23 -1.22 1.68
N -0.80 -2.35 2.23
B 0.17 -2.40 3.10
B 1.40 -1.90 4.14
N 1.86 -0.77 3.39
B 1.47 0.43 3.19
B 0.59 1.79 3.36
B -0.93 1.76 4.10
B -1.62 0.53 4.99
N -2.17 -0.62 5.55
B -1.04 -1.05 6.35
B 0.29 -1.98 6.23
B 1.70 -2.24 5.75
B 2.07 -0.80 6.27
N 2.24 0.51 6.52
B 1.51 1.42 5.96
B 0.43 2.14 5.00
B -0.91 1.76 5.92
B -1.44 0.50 6.68

Heated to 2200 K, 1.5 ps at each temperature: B17N5 and N2